**Reaction enthalpies from bond strengths, calculated (isolated molecules, 298.15 K, bond dissociation enthalpies in kcal/mol, from a machine-learned potential, ±0.5 kcal/mol)**

CCC=NCCl + hydrogen fluoride, F -> CCC=NCF + hydrogen chloride, Cl: ΔH 0.2 kcal/mol
  broken: C-Cl in CCC=NCCl 72.4, F-H in hydrogen fluoride, F 136.3
  formed: C-F in CCC=NCF 105.5, Cl-H in hydrogen chloride, Cl 103.0

O=C(O)C1CCCO1 + hydrogen peroxide, OO -> OC1CCCO1 + O=C(O)O: ΔH -72.8 kcal/mol
  broken: C-C in O=C(O)C1CCCO1 87.1, O-O in hydrogen peroxide, OO 50.1
  formed: C-O in OC1CCCO1 98.8, C-O in O=C(O)O 111.2

O=C1OC(Cl)CC1S + hydrogen fluoride, F -> O=C1OC(F)CC1S + hydrogen chloride, Cl: ΔH -1.0 kcal/mol
  broken: C-Cl in O=C1OC(Cl)CC1S 83.3, F-H in hydrogen fluoride, F 136.3
  formed: C-F in O=C1OC(F)CC1S 117.6, Cl-H in hydrogen chloride, Cl 103.0

COC(=O)O + hydrogen, [H][H] -> methane, C + O=C(O)O: ΔH -22.7 kcal/mol
  broken: C-O in COC(=O)O 88.3, H-H in hydrogen, [H][H] 104.1
  formed: C-H in methane, C 104.7, O-H in O=C(O)O 110.4